Enthalpies of isomers (computed, gas phase, 298.15 K)

C8H17NOS (±2 kJ/mol)

isomer: relative enthalpy (kJ/mol)
- CC(C)(C)N1CCO[C@H](S)C1: 124.4
- CC(C)(C)CSC(=O)CCN: 27.1
- CC(=O)NCSCC(C)(C)C: 0.0

C13H17N3O3S2 (±1.3 kJ/mol)

- CS(=O)(=O)[C@H]1C[C@H]2OCN[C@]2(/N=C\c2ccnc(S)c2)C1: 103.9
- CS(=O)(=O)[C@H]1C[C@H]2OCN[C@]2(/N=C/c2ccnc(S)c2)C1: 72.4
- CS(=O)(=O)[C@H]1C[C@H]2OCN[C@@]2(/N=C\c2ccnc(S)c2)C1: 41.5
- CS(=O)(=O)[C@H]1C[C@@H]2OCN[C@]2(/N=C/c2ccnc(S)c2)C1: 0.0

C3H8N2O2 (±0.7 kJ/mol)

- NC/C(CO)=N\O: 8.5
- NC/C(CO)=N/O: 0.0

C8H7FOS (±2 kJ/mol)

- O=C=C(CCF)c1cccs1: 103.3
- FC(=S)COc1ccccc1: 83.4
- FCC(=S)Oc1ccccc1: 68.0
- O=C(CS)c1ccc(F)cc1: 0.0